Calculated deprotonation enthalpies (isolated molecules, 298.15 K, ±0.5 kcal/mol)

**O=C(O)CC1C=CC=CC1=O**

ion formed: atom; deprotonation enthalpy (kcal/mol)
O=C(O)C[c-]1ccccc1=O: C; 305.0
O=C([O-])CC1C=CC=CC1=O: O; 337.4
O=C(O)[CH-]C1C=CC=CC1=O: C; 359.4

**COCC(O)CCl**

COCC([O-])CCl: O; 362.9

**NCc1ccnnc1**

[NH-]Cc1ccnnc1: N; 378.5

**CS(=O)(=O)c1cc(Br)cc(C(=O)O)n1**

CS(=O)(=O)c1cc(Br)cc(C(=O)[O-])n1: O; 327.6
[CH2-]S(=O)(=O)c1cc(Br)cc(C(=O)O)n1: C; 346.9

**CS(=O)(=O)C(O)(O)CC(N)=O**

CS(=O)(=O)C([O-])(O)CC(N)=O: O; 331.6
CS(=O)(=O)C(O)(O)CC([NH-])=O: N; 335.9
CS(=O)(=O)C(O)(O)[CH-]C(N)=O: C; 344.8
[CH2-]S(=O)(=O)C(O)(O)CC(N)=O: C; 351.4

**NC(=O)c1ccc(C(F)F)[nH]1**

NC(=O)c1ccc(C(F)F)[n-]1: N; 335.3
[NH-]C(=O)c1ccc(C(F)F)[nH]1: N; 348.7